**Conformers, computed (isolated molecules, atoms numbered as in the SMILES, hydrogens last, machine-learned potential, ±0.4 kJ/mol)**

**OB(O)/C=C/Cc1ccccc1**

conformer: shape | ΔE (kJ/mol)
1: H13-O1-B2-O3 -180°; O1-B2-O3-H14 0°; O1-B2-C4-C5 178°; C4-C5-C6-C7 -1°; C5-C6-C7-C8 88° | 0.00
2: H13-O1-B2-O3 -179°; O1-B2-O3-H14 0°; O1-B2-C4-C5 1°; C4-C5-C6-C7 120°; C5-C6-C7-C8 109° | 2.71
3: H13-O1-B2-O3 1°; O1-B2-O3-H14 -180°; O1-B2-C4-C5 3°; C4-C5-C6-C7 -119°; C5-C6-C7-C8 84° | 2.92

**CN(C)COB(O)O**

1: C1-N2-C4-O5 66°; N2-C4-O5-B6 -105°; C4-O5-B6-O7 178°; O5-B6-O7-H17 1°; O5-B6-O8-H18 -179° | 0.00
2: C1-N2-C4-O5 -172°; N2-C4-O5-B6 55°; C4-O5-B6-O7 165°; O5-B6-O7-H17 176°; O5-B6-O8-H18 -11°; hydrogen bond O8-H···N2 1.93 Å | 3.06
3: C1-N2-C4-O5 68°; N2-C4-O5-B6 87°; C4-O5-B6-O7 9°; O5-B6-O7-H17 179°; O5-B6-O8-H18 2° | 9.79
4: C1-N2-C4-O5 -63°; N2-C4-O5-B6 177°; C4-O5-B6-O7 -179°; O5-B6-O7-H17 180°; O5-B6-O8-H18 0° | 17.40

**CC(=O)CSC(=O)COC(C)=O**

1: C1-C2-C4-S5 -66°; C2-C4-S5-C6 96°; C4-S5-C6-O7 1°; S5-C6-C8-O9 160°; C6-C8-O9-C10 -65° | 0.00
2: C1-C2-C4-S5 -63°; C2-C4-S5-C6 95°; C4-S5-C6-O7 1°; S5-C6-C8-O9 157°; C6-C8-O9-C10 -65° | 0.08
3: C1-C2-C4-S5 153°; C2-C4-S5-C6 -64°; C4-S5-C6-O7 -3°; S5-C6-C8-O9 166°; C6-C8-O9-C10 -69° | 2.43
4: C1-C2-C4-S5 -151°; C2-C4-S5-C6 65°; C4-S5-C6-O7 1°; S5-C6-C8-O9 -6°; C6-C8-O9-C10 173° | 4.41
5: C1-C2-C4-S5 -149°; C2-C4-S5-C6 67°; C4-S5-C6-O7 1°; S5-C6-C8-O9 -173°; C6-C8-O9-C10 -78° | 6.46

**CN(C)C/C=C\c1ccccc1**

1: C1-N2-C4-C5 -177°; N2-C4-C5-C6 92°; C5-C6-C7-C8 147° | 0.00
2: C1-N2-C4-C5 -171°; N2-C4-C5-C6 -141°; C5-C6-C7-C8 -40° | 0.79
3: C1-N2-C4-C5 168°; N2-C4-C5-C6 131°; C5-C6-C7-C8 -49° | 4.34
4: C1-N2-C4-C5 65°; N2-C4-C5-C6 -111°; C5-C6-C7-C8 -48° | 8.79